# Conformers, calculated (gas phase, atoms numbered as in the SMILES, hydrogens last, machine-learned potential, ±0.1 kcal/mol)

## C1C[C@H]2CCNC[C@H]2CCN1

conformer: shape | energy above the lowest (kcal/mol)
- 1: C2 on C3 axial; C9 on C8 equatorial | 0.00
- 2: differs in other angles | 2.15
- 3: differs in other angles | 2.61
- 4: differs in other angles | 4.93

## O=CC/C=C/C(=O)CC=O

- 1: O1-C2-C3-C4 -2°; C2-C3-C4-C5 -125°; C4-C5-C6-O7 173°; C5-C6-C8-C9 82°; C6-C8-C9-O10 -111° | 0.00
- 2: O1-C2-C3-C4 -2°; C2-C3-C4-C5 -130°; C4-C5-C6-O7 179°; C5-C6-C8-C9 -179°; C6-C8-C9-O10 -127° | 0.62
- 3: O1-C2-C3-C4 132°; C2-C3-C4-C5 -119°; C4-C5-C6-O7 -174°; C5-C6-C8-C9 -78°; C6-C8-C9-O10 110° | 0.83
- 4: O1-C2-C3-C4 -3°; C2-C3-C4-C5 -132°; C4-C5-C6-O7 179°; C5-C6-C8-C9 77°; C6-C8-C9-O10 -5° | 0.90
- 5: O1-C2-C3-C4 2°; C2-C3-C4-C5 -116°; C4-C5-C6-O7 -171°; C5-C6-C8-C9 -78°; C6-C8-C9-O10 121° | 0.92